**Vibrations (calculated, isolated molecules, harmonic)**

O=C(Oc1ccccc1CCCc1ccncc1)c1ccncc1, C20H18N2O2:

Vibrational wavenumbers, cm⁻¹: 7, 21, 32, 41, 54, 68, 84, 96, 108, 154, 175, 194, 221, 246, 304, 314, 329, 362, 382, 389, 401, 439, 453, 460, 496, 506, 526, 560, 590, 607, 674, 677, 688, 711, 724, 746, 759, 764, 768, 789, 811, 841, 852, 860, 872, 886, 893, 895, 904, 963, 982, 989, 998, 1001, 1006, 1007, 1008, 1010, 1021, 1063, 1078, 1086, 1090, 1098, 1105, 1114, 1137, 1173, 1177, 1198, 1203, 1236, 1237, 1245, 1249, 1260, 1269, 1297, 1302, 1316, 1324, 1354, 1356, 1375, 1389, 1394, 1440, 1444, 1487, 1490, 1496, 1499, 1527, 1531, 1532, 1609, 1613, 1632, 1645, 1647, 1655, 1793, 3036, 3040, 3047, 3078, 3091, 3110, 3167, 3170, 3179, 3180, 3184, 3185, 3189, 3194, 3208, 3216, 3223, 3232
Zero-point energy: 212.5 kcal/mol
Entropy at 298.15 K (vibrations below 60 cm^-1 counted as 60): 610.7 J/(mol K)
Rotational constants (GHz): 0.361, 0.210, 0.160

O=C(Oc1ccccc1Cl)c1ccccc1OC(F)(F)F, C14H8ClF3O3:

Vibrational wavenumbers, cm⁻¹: 13, 28, 40, 53, 64, 69, 97, 129, 144, 164, 241, 257, 280, 295, 319, 367, 401, 428, 456, 460, 501, 517, 526, 542, 551, 594, 632, 643, 669, 680, 702, 716, 725, 762, 782, 798, 834, 851, 861, 900, 902, 940, 964, 984, 998, 1011, 1050, 1056, 1086, 1103, 1133, 1150, 1174, 1176, 1202, 1240, 1255, 1260, 1274, 1290, 1308, 1312, 1325, 1328, 1482, 1489, 1517, 1527, 1628, 1632, 1639, 1656, 1797, 3194, 3196, 3204, 3207, 3213, 3216, 3219, 3221
Zero-point energy: 122.4 kcal/mol
Entropy at 298.15 K (vibrations below 60 cm^-1 counted as 60): 570.4 J/(mol K)
Rotational constants (GHz): 0.455, 0.215, 0.163

O=C(Oc1ccccc1S[C@@H]1CCOC1)[C@@H]1C[C@@H]2NC[C@@H](O)[C@H]2N1, C17H22N2O4S:

Vibrational wavenumbers, cm⁻¹: 17, 24, 36, 40, 53, 70, 75, 76, 80, 111, 129, 148, 178, 202, 204, 222, 277, 290, 315, 336, 358, 382, 412, 412, 432, 456, 464, 499, 507, 546, 565, 617, 627, 634, 662, 673, 695, 730, 756, 760, 789, 798, 844, 862, 866, 872, 872, 890, 903, 920, 931, 952, 964, 968, 971, 978, 989, 1003, 1004, 1040, 1052, 1065, 1088, 1096, 1098, 1110, 1123, 1144, 1147, 1157, 1164, 1174, 1183, 1189, 1192, 1211, 1216, 1235, 1236, 1259, 1260, 1276, 1278, 1286, 1287, 1299, 1308, 1312, 1342, 1344, 1355, 1364, 1373, 1380, 1399, 1402, 1422, 1433, 1445, 1475, 1478, 1488, 1505, 1507, 1511, 1527, 1539, 1619, 1639, 1811, 2979, 2993, 3023, 3031, 3045, 3052, 3056, 3056, 3060, 3068, 3098, 3100, 3101, 3126, 3138, 3190, 3198, 3207, 3215, 3520, 3556, 3749
Zero-point energy: 240.0 kcal/mol
Entropy at 298.15 K (vibrations below 60 cm^-1 counted as 60): 653.3 J/(mol K)
Rotational constants (GHz): 0.373, 0.134, 0.110

O=C(Oc1ccccc1S[C@@H]1CCOC1)[C@@H]1C[C@H]2NC[C@@H](O)[C@@H]2N1, C17H22N2O4S:

Vibrational wavenumbers, cm⁻¹: 31, 35, 42, 62, 65, 80, 94, 96, 120, 140, 145, 164, 185, 201, 221, 243, 263, 277, 293, 321, 362, 384, 411, 442, 460, 488, 496, 518, 525, 530, 547, 577, 609, 632, 654, 667, 681, 703, 740, 758, 762, 820, 826, 844, 855, 858, 878, 897, 898, 913, 945, 960, 964, 975, 977, 991, 999, 1000, 1003, 1027, 1048, 1053, 1072, 1085, 1092, 1116, 1124, 1133, 1141, 1146, 1163, 1173, 1194, 1208, 1215, 1215, 1230, 1231, 1239, 1260, 1267, 1281, 1283, 1290, 1297, 1302, 1307, 1316, 1318, 1338, 1340, 1366, 1370, 1381, 1400, 1425, 1431, 1442, 1460, 1468, 1477, 1500, 1501, 1506, 1520, 1522, 1539, 1618, 1638, 1817, 2978, 2988, 3008, 3026, 3049, 3051, 3063, 3063, 3091, 3094, 3098, 3120, 3120, 3133, 3138, 3188, 3196, 3205, 3214, 3553, 3561, 3698
Zero-point energy: 240.4 kcal/mol
Entropy at 298.15 K (vibrations below 60 cm^-1 counted as 60): 637.6 J/(mol K)
Rotational constants (GHz): 0.319, 0.195, 0.148

O=C(Oc1ccccn1)[C@@H]1C[C@@]2(Br)[C@H](F)SCC[C@H]2S1, C13H13BrFNO2S2:

Vibrational wavenumbers, cm⁻¹: 11, 18, 31, 63, 75, 95, 119, 132, 137, 174, 203, 240, 263, 269, 299, 317, 354, 364, 417, 419, 430, 455, 464, 519, 531, 541, 616, 633, 644, 661, 695, 730, 753, 768, 781, 793, 825, 845, 860, 890, 907, 934, 961, 982, 1009, 1010, 1014, 1020, 1044, 1060, 1067, 1072, 1116, 1120, 1152, 1163, 1171, 1199, 1206, 1226, 1243, 1254, 1259, 1290, 1292, 1318, 1326, 1332, 1342, 1353, 1362, 1377, 1467, 1474, 1479, 1497, 1509, 1628, 1642, 1807, 3048, 3066, 3067, 3077, 3085, 3092, 3101, 3125, 3132, 3186, 3200, 3216, 3222
Zero-point energy: 154.0 kcal/mol
Entropy at 298.15 K (vibrations below 60 cm^-1 counted as 60): 580.5 J/(mol K)
Rotational constants (GHz): 0.617, 0.132, 0.120